Geometry and vibrations (computed, gas phase, Å, at the energy minimum):

N#Cc1ccc(/N=C\C=C/C=O)cc1, C11H8N2O:

Vibrational wavenumbers, cm⁻¹: 22, 39, 67, 109, 122, 143, 164, 225, 259, 350, 374, 408, 426, 431, 524, 540, 566, 590, 657, 687, 710, 760, 792, 828, 847, 868, 960, 972, 986, 1007, 1012, 1026, 1036, 1125, 1157, 1187, 1217, 1227, 1248, 1302, 1331, 1371, 1437, 1440, 1446, 1536, 1604, 1636, 1653, 1678, 1740, 2280, 2979, 3156, 3176, 3192, 3194, 3201, 3211, 3215
Zero-point energy: 102.1 kcal/mol
Entropy at 298.15 K (vibrations below 60 cm^-1 counted as 60): 469.4 J/(mol K)
Rotational constants (GHz): 2.035, 0.259, 0.244

22
N#Cc1ccc(/N=C\C=C/C=O)cc1 C11H8N2O
H 1.070 -2.808 0.767
C -1.224 2.040 -1.988
C 0.598 0.728 -1.116
O 2.389 -2.268 4.421
H 1.632 0.636 -0.815
C 0.664 -1.825 0.557
H 0.755 2.801 -1.649
C -1.566 -0.288 -1.469
N -2.149 4.299 -2.857
H 2.119 -2.983 2.567
C 1.127 -1.029 2.876
H -3.089 1.008 -2.241
C -2.060 0.922 -1.924
C 1.933 -2.185 3.302
C -0.240 -0.386 -1.043
H 0.030 0.048 1.456
H -2.196 -1.165 -1.437
N 0.253 -1.640 -0.640
C 0.586 -0.859 1.654
H 0.992 -0.272 3.638
C -1.734 3.290 -2.470
C 0.110 1.937 -1.589

N#Cc1ccc(/N=C/C=C/CO)cc1, C11H10N2O:

Vibrational wavenumbers, cm⁻¹: 34, 45, 60, 94, 119, 141, 193, 198, 233, 256, 272, 354, 409, 417, 440, 486, 534, 544, 556, 584, 658, 727, 752, 822, 844, 855, 868, 971, 980, 986, 989, 1015, 1035, 1059, 1111, 1125, 1187, 1194, 1220, 1234, 1241, 1255, 1300, 1312, 1317, 1330, 1389, 1441, 1454, 1518, 1539, 1606, 1650, 1668, 1712, 2279, 3003, 3035, 3052, 3157, 3181, 3194, 3203, 3211, 3217, 3856
Zero-point energy: 116.8 kcal/mol
Entropy at 298.15 K (vibrations below 60 cm^-1 counted as 60): 483.8 J/(mol K)
Rotational constants (GHz): 3.134, 0.198, 0.189

24
N#Cc1ccc(/N=C/C=C/CO)cc1 C11H10N2O
C -3.900 0.202 -1.049
H 3.268 0.160 -0.751
H 2.111 -0.546 2.010
O 5.383 0.900 0.582
H -3.065 2.021 -1.822
N -6.173 0.516 -2.253
C -2.482 -1.071 0.422
C 0.844 -0.157 0.297
H -4.483 -1.636 -0.104
H 5.110 -1.155 0.524
H 0.855 0.108 -0.765
C 3.280 -0.108 0.300
N -0.249 -0.348 0.932
C -1.674 0.981 -0.563
H -2.309 -1.917 1.071
C 2.129 -0.293 0.957
C -5.157 0.378 -1.714
C -1.456 -0.141 0.242
C -2.890 1.152 -1.205
H 6.290 0.758 0.856
H -0.900 1.729 -0.660
C 4.627 -0.256 0.919
C -3.692 -0.911 -0.230
H 4.531 -0.367 2.002

N#Cc1ccc(/N=C/C=C/F)cc1, C10H7FN2:

Vibrational wavenumbers, cm⁻¹: 42, 58, 103, 122, 144, 188, 219, 277, 322, 371, 414, 459, 485, 492, 548, 559, 605, 658, 727, 752, 843, 850, 857, 870, 951, 970, 987, 998, 1035, 1125, 1168, 1186, 1190, 1220, 1234, 1268, 1307, 1330, 1340, 1398, 1441, 1539, 1606, 1651, 1671, 1711, 2279, 3034, 3192, 3202, 3209, 3210, 3216, 3216
Zero-point energy: 91.3 kcal/mol
Entropy at 298.15 K (vibrations below 60 cm^-1 counted as 60): 444.8 J/(mol K)
Rotational constants (GHz): 3.871, 0.254, 0.242

20
N#Cc1ccc(/N=C/C=C/F)cc1 C10H7FN2
C 0.586 0.990 4.220
C -0.278 -0.636 -1.863
N 0.752 1.099 5.361
C -0.024 0.595 0.064
F -0.634 -2.176 -5.148
H 1.950 -0.585 2.562
C 0.378 0.855 2.808
C -0.611 1.610 2.171
H -1.547 2.078 0.294
C 1.174 -0.019 2.067
C 0.973 -0.148 0.702
N -0.247 0.521 -1.322
C -0.799 1.490 0.806
H -0.547 0.103 -3.900
C -0.451 -0.785 -3.293
H -1.217 2.292 2.750
C -0.484 -2.000 -3.837
H 1.607 -0.803 0.121
H -0.395 -2.931 -3.295
H -0.187 -1.552 -1.269